# Bonds broken and formed, computed (isolated molecules, 298.15 K, bond dissociation enthalpies in kJ/mol, machine-learned potential, ±2 kJ/mol)

N#CN1CC(C(N)=O)CC1=O + CCl (chloromethane) → C (methane) + N#CN1CC(Cl)(C(N)=O)CC1=O: ΔH -20 kJ/mol
  broken: H-C in N#CN1CC(C(N)=O)CC1=O 386, C-Cl in CCl (chloromethane) 350
  formed: H-C in C (methane) 438, C-Cl in N#CN1CC(Cl)(C(N)=O)CC1=O 318

N#CN1CC(CN)CC1=O + CCl (chloromethane) → C (methane) + N#CN1CC(C(N)Cl)CC1=O: ΔH -44 kJ/mol
  broken: H-C in N#CN1CC(CN)CC1=O 387, C-Cl in CCl (chloromethane) 350
  formed: H-C in C (methane) 438, C-Cl in N#CN1CC(C(N)Cl)CC1=O 343

N#CN1CC([N+](=O)[O-])CC1=O + [H][H] (hydrogen) → O=C1CC([N+](=O)[O-])CN1 + C#N (hydrogen cyanide): ΔH -67 kJ/mol
  broken: N-C in N#CN1CC([N+](=O)[O-])CC1=O 478, H-H in [H][H] (hydrogen) 435
  formed: N-H in O=C1CC([N+](=O)[O-])CN1 452, C-H in C#N (hydrogen cyanide) 528

N#CN1CCCC1=O + CCl (chloromethane) → CC#N (acetonitrile) + O=C1CCCN1Cl: ΔH 59 kJ/mol
  broken: C-N in N#CN1CCCC1=O 488, C-Cl in CCl (chloromethane) 350
  formed: C-C in CC#N (acetonitrile) 512, N-Cl in O=C1CCCN1Cl 267